Calculated forces (hartree/bohr, ±0.00018) and positions (bohr), a distorted molecule. Atoms in the order of the SMILES, hydrogens last

C=C[C@H](OC/C=C\SC)C(C)=O

Energy above the relaxed shape: 0.0201 hartree

atom	Fx (hartree/bohr)	Fy (hartree/bohr)	Fz (hartree/bohr)	x (bohr)	y (bohr)	z (bohr)
C1	-0.0007	-0.0004	0.0007	3.170	-1.912	-5.743
C2	0.0038	0.0013	-0.0037	2.595	0.004	-4.221
C3	0.0061	-0.0181	-0.0024	1.314	-0.281	-1.706
O4	0.0050	-0.0080	0.0012	0.880	-2.863	-1.190
C5	-0.0001	0.0001	0.0003	0.964	-3.419	1.449
C6	0.0004	0.0001	0.0003	-1.269	-2.359	2.827
C7	0.0002	-0.0004	0.0000	-1.237	-0.306	4.304
S8	-0.0004	-0.0004	-0.0004	1.465	1.408	5.144
C9	-0.0004	0.0004	0.0003	0.106	4.535	5.148
C10	0.0064	0.1522	0.0476	-1.130	1.050	-1.879
C11	-0.0137	-0.0219	-0.0114	-3.425	-0.010	-2.889
O12	-0.0001	-0.1018	-0.0303	-1.114	3.466	-1.161
H13	0.0001	-0.0003	0.0000	2.747	-3.835	-5.209
H14	0.0002	0.0001	-0.0002	4.087	-1.578	-7.534
H15	-0.0006	-0.0005	0.0006	3.016	1.937	-4.755
H16	-0.0039	0.0022	-0.0005	2.484	0.577	-0.232
H17	0.0001	-0.0003	0.0000	0.982	-5.471	1.566
H18	0.0001	0.0000	0.0002	2.728	-2.704	2.245
H19	-0.0002	-0.0001	-0.0001	-3.066	-3.293	2.529
H20	0.0001	0.0002	-0.0002	-2.982	0.377	5.134
H21	0.0002	0.0000	0.0001	1.581	5.814	5.785
H22	0.0002	-0.0001	-0.0002	-1.471	4.623	6.465
H23	0.0001	-0.0004	-0.0004	-0.491	5.048	3.252
H24	-0.0021	-0.0023	-0.0013	-4.217	-1.279	-1.477
H25	-0.0048	-0.0037	-0.0025	-2.904	-1.158	-4.514
H26	0.0043	0.0021	0.0022	-4.816	1.408	-3.403